## Enthalpies of isomers, computed (isolated molecules, 298.15 K, from a machine-learned potential, ±1 kJ/mol)

### C9H21NSi

| isomer | relative enthalpy (kJ/mol) |
| --- | --- |
| C[C@H]1CCN[C@H]([Si](C)(C)C)C1 | 11 |
| C[C@H]1CCN[C@@H]([Si](C)(C)C)C1 | 0 |

### C11H14ClNO3S

| isomer | relative enthalpy (kJ/mol) |
| --- | --- |
| CSc1cccnc1OC[C@H]1C[C@@H](Cl)OCO1 | 0 |
| CSc1cccnc1OC[C@H]1C[C@H](Cl)OCO1 | 7 |